Heats of reaction, computed (isolated molecules, 298.15 K, ±4 kJ/mol)

| reaction | heat of reaction (kJ/mol) | ΔG (kJ/mol) | log10 K |
| --- | --- | --- | --- |
| C#CCOc1cccc(Cc2ccccc2)c1 + ClCl -> C#CCOc1cccc(C(Cl)c2ccccc2)c1 + Cl | -117.1 | -114.1 | 20.0 |